Enthalpies of isomers, calculated (gas phase, 298.15 K):

C11H14N2 (±1 kJ/mol):

isomer	enthalpy above the lowest of these (kJ/mol)
C(=C\[C@@H]1CCCN1)/c1ccccn1	0
C(=C/[C@@H]1CCCN1)/c1ccccn1	5

C8H7N5O (±3 kJ/mol):

isomer	enthalpy above the lowest of these (kJ/mol)
CC(=O)Nc1nccc2ncnnc12	0
O=C(Cn1ncnn1)c1cccnc1	108
c1cnc(COc2nccnn2)cn1	127
O[C@@H](c1cnncn1)c1cccnn1	181

C8H14F2N2O2 (±1 kJ/mol):

isomer	enthalpy above the lowest of these (kJ/mol)
CC(=O)[C@@H]1CO[C@@]1(N)N(C)CC(F)F	0
CC(=O)[C@@H]1CO[C@]1(N)N(C)CC(F)F	14

C11H11BrO (±2 kJ/mol):

isomer	enthalpy above the lowest of these (kJ/mol)
O=C1[C@H](Br)CC[C@@H]1c1ccccc1	0
O=C(CBr)c1cccc(C2CC2)c1	91
O=C(CC1CC1)c1cccc(Br)c1	92
C#CCC[C@@H](Br)Oc1ccccc1	192
C#C[C@@H](Br)CCOc1ccccc1	212

C15H28N2OS (±1.2 kJ/mol):

isomer	enthalpy above the lowest of these (kJ/mol)
C[C@@H]1[C@@H]2SCCC[C@@H](O)C[C@@H]2C[C@@H]2CNC[C@@H](N)[C@H]21	0
C[C@@H]1[C@@H]2SCCC[C@H](O)C[C@@H]2C[C@@H]2CNC[C@H](N)[C@H]21	23
C[C@@H]1[C@H]2SCCC[C@@H](O)C[C@@H]2C[C@@H]2CNC[C@@H](N)[C@@H]21	32
C[C@@H]1[C@@H]2SCCC[C@@H](O)C[C@@H]2C[C@H]2CNC[C@@H](N)[C@H]21	33

C11H16BrN3O2S (±1.2 kJ/mol):

isomer	enthalpy above the lowest of these (kJ/mol)
Br[C@@]12CCCO[C@@H]1N[C@@H](SCc1cnno1)CC2	0
Br[C@@]12CCCO[C@H]1N[C@H](SCc1cnno1)CC2	3
Br[C@@]12CCCO[C@H]1N[C@@H](SCc1cnno1)CC2	11
Br[C@@]12CCCO[C@@H]1N[C@H](SCc1cnno1)CC2	18

C6H12N2O (±0.8 kJ/mol):

isomer	enthalpy above the lowest of these (kJ/mol)
CN(C)C/N=C/CC=O	0
CN(C)C/N=C\CC=O	13

C16H18N2O2 (±1.3 kJ/mol):

isomer	enthalpy above the lowest of these (kJ/mol)
C[C@@]1(C(=O)Nc2ccc3cccnc3c2)CCC[C@H]1O	0
C[C@@]1(C(=O)Nc2ccc3cccnc3c2)CCC[C@@H]1O	1